Enthalpies of isomers of C9H11NO2, calculated (gas phase, 298.15 K, from a machine-learned potential, ±0.2 kcal/mol):

{"isomer": "COC[C@@H]1O[C@H]1c1ccncc1", "enthalpy_above_the_lowest_of_these_kcal_per_mol": 0.0}
{"isomer": "COC[C@@H]1O[C@@H]1c1ccncc1", "enthalpy_above_the_lowest_of_these_kcal_per_mol": 0.6}